Bond lengths and angles, computed (isolated molecules, atoms numbered as in the SMILES, hydrogens last)

C#C[C@]12CC[C@H](C=O)S[C@H]1CN[C@@H](NN)O2

bond: length (Å)
C1#C2: 1.206
C2-C3: 1.478
C3-C4: 1.528
C4-C5: 1.521
C5-C6: 1.532
C6-C7: 1.513
C7=O8: 1.204
C6-S9: 1.798
S9-C10: 1.813
C10-C11: 1.534
C11-N12: 1.458
N12-C13: 1.429
C13-N14: 1.438
N14-N15: 1.423
C13-O16: 1.425
C10-C3: 1.546
O16-C3: 1.421
C1-H17: 1.062
C4-H18: 1.092
C4-H19: 1.090
C5-H20: 1.088
C5-H21: 1.093
C6-H22: 1.093
C7-H23: 1.107
C10-H24: 1.090
C11-H25: 1.089
C11-H26: 1.091
N12-H27: 1.015
C13-H28: 1.102
N14-H29: 1.010
N15-H30: 1.010
N15-H31: 1.018

angle: value (degrees)
C1-C2-C3: 178.3
C2-C3-C4: 107.8
C2-C3-C10: 107.9
C2-C3-O16: 110.7
C4-C3-C10: 113.4
C4-C3-O16: 106.2
C10-C3-O16: 110.9
C3-C4-C5: 113.6
C4-C5-C6: 112.1
C5-C6-C7: 109.1
C5-C6-S9: 112.1
C7-C6-S9: 114.2
C6-C7-O8: 125.7
C6-S9-C10: 101.8

C#C[C@]12CC[C@@H](C=O)S[C@H]1CN[C@H](NN)O2

bond: length (Å)
C1#C2: 1.205
C2-C3: 1.476
C3-C4: 1.531
C4-C5: 1.520
C5-C6: 1.527
C6-C7: 1.509
C7=O8: 1.205
C6-S9: 1.814
S9-C10: 1.815
C10-C11: 1.536
C11-N12: 1.458
N12-C13: 1.431
C13-N14: 1.428
N14-N15: 1.424
C13-O16: 1.438
C10-C3: 1.537
O16-C3: 1.419
C1-H17: 1.062
C4-H18: 1.090
C4-H19: 1.092
C5-H20: 1.091
C5-H21: 1.092
C6-H22: 1.091
C7-H23: 1.105
C10-H24: 1.090
C11-H25: 1.089
C11-H26: 1.096
N12-H27: 1.009
C13-H28: 1.098
N14-H29: 1.012
N15-H30: 1.010
N15-H31: 1.015

angle: value (degrees)
C1-C2-C3: 175.4
C2-C3-C4: 107.6
C2-C3-C10: 108.4
C2-C3-O16: 111.9
C4-C3-C10: 112.2
C4-C3-O16: 106.2
C10-C3-O16: 110.5
C3-C4-C5: 113.7
C4-C5-C6: 112.5
C5-C6-C7: 109.2
C5-C6-S9: 111.3
C7-C6-S9: 106.7
C6-C7-O8: 123.8
C6-S9-C10: 100.0

CC(C)(C[N+](=O)[O-])C1CC1

bond: length (Å)
C1-C2: 1.530
C2-C3: 1.527
C2-C4: 1.536
C4-N5: 1.492
N5=O6: 1.224
N5-O7: 1.221
C2-C8: 1.519
C8-C9: 1.501
C9-C10: 1.505
C10-C8: 1.502
C1-H11: 1.089
C1-H12: 1.091
C1-H13: 1.091
C3-H14: 1.087
C3-H15: 1.089
C3-H16: 1.090
C4-H17: 1.086
C4-H18: 1.087
C8-H19: 1.084
C9-H20: 1.079
C9-H21: 1.079
C10-H22: 1.079
C10-H23: 1.079

angle: value (degrees)
C1-C2-C3: 108.8
C1-C2-C4: 105.9
C1-C2-C8: 108.7
C3-C2-C4: 110.7
C3-C2-C8: 113.7
C4-C2-C8: 108.8
C2-C4-N5: 112.0
C4-N5-O6: 117.4
C4-N5-O7: 117.6
O6-N5-O7: 125.0
C2-C8-C9: 123.1
C2-C8-C10: 122.3
C9-C8-C10: 60.1
C8-C9-C10: 60.0

C#CCNC(=O)OC[N+](=O)[O-]

bond: length (Å)
C1#C2: 1.204
C2-C3: 1.460
C3-N4: 1.452
N4-C5: 1.343
C5=O6: 1.204
C5-O7: 1.377
O7-C8: 1.380
C8-N9: 1.515
N9=O10: 1.214
N9-O11: 1.219
C1-H12: 1.062
C3-H13: 1.091
C3-H14: 1.088
N4-H15: 1.004
C8-H16: 1.085
C8-H17: 1.083

angle: value (degrees)
C1-C2-C3: 178.9
C2-C3-N4: 110.3
C3-N4-C5: 119.7
N4-C5-O6: 126.7
N4-C5-O7: 109.7
O6-C5-O7: 123.6
C5-O7-C8: 113.9
O7-C8-N9: 110.9
C8-N9-O10: 118.7
C8-N9-O11: 114.5
O10-N9-O11: 126.8

C=C[C@H](O/C=C/CCl)[N+](=O)[O-]

bond: length (Å)
C1=C2: 1.329
C2-C3: 1.488
C3-O4: 1.381
O4-C5: 1.366
C5=C6: 1.333
C6-C7: 1.485
C7-Cl8: 1.799
C3-N9: 1.540
N9=O10: 1.214
N9-O11: 1.220
C1-H12: 1.079
C1-H13: 1.081
C2-H14: 1.082
C3-H15: 1.089
C5-H16: 1.080
C6-H17: 1.081
C7-H18: 1.085
C7-H19: 1.086

angle: value (degrees)
C1-C2-C3: 121.9
C2-C3-O4: 109.3
C2-C3-N9: 107.6
O4-C3-N9: 109.6
C3-O4-C5: 116.9
O4-C5-C6: 127.5
C5-C6-C7: 120.1
C6-C7-Cl8: 111.0
C3-N9-O10: 117.7
C3-N9-O11: 115.6
O10-N9-O11: 126.6